Relaxed molecules, calculated positions (Å). Atoms in the order of the SMILES, hydrogens last

31
C13H16N2
N -5.137 -2.818 3.161
C -4.226 -2.310 2.656
C -3.099 -1.680 2.033
C -3.289 -0.829 0.942
C -2.196 -0.221 0.346
C -0.898 -0.444 0.817
C 0.286 0.229 0.182
C 0.259 1.761 0.222
C 1.402 2.141 -0.715
C 1.385 1.083 -1.839
C 2.785 0.600 -2.204
N 3.423 -0.082 -1.076
C 0.466 -0.048 -1.317
C -0.728 -1.298 1.907
C -1.811 -1.915 2.516
H -4.288 -0.650 0.573
H -2.357 0.439 -0.497
H 1.190 -0.098 0.702
H 0.374 2.156 1.232
H -0.698 2.117 -0.168
H 1.313 3.155 -1.103
H 2.348 2.066 -0.178
H 0.949 1.507 -2.745
H 2.726 -0.026 -3.102
H 3.398 1.466 -2.455
H 3.049 -1.016 -0.972
H 4.413 -0.193 -1.248
H -0.506 0.002 -1.811
H 0.862 -1.047 -1.510
H 0.270 -1.478 2.286
H -1.668 -2.573 3.361

SMILES: N#Cc1ccc([C@@H]2CC[C@@H](CN)C2)cc1

---

14
C5H7NO
C -0.015 -1.347 1.080
C -0.215 -0.225 0.115
C -0.988 -0.363 -0.973
C -1.186 0.686 -1.925
N -1.345 1.524 -2.709
C 0.509 1.057 0.424
O 1.916 0.857 0.458
H 1.049 -1.543 1.204
H -0.405 -1.069 2.061
H -0.513 -2.256 0.751
H -1.499 -1.294 -1.179
H 0.237 1.840 -0.283
H 0.235 1.391 1.424
H 2.219 0.743 -0.445

SMILES: C/C(=C/C#N)CO